# Effects of one substituent (computed, isolated molecules, 298.15 K, ±0.5 kcal/mol)

## Bond dissociation enthalpy

{"substituent": "diazomethyl", "molecule": "[N-]=[N+]=CC1CCCC1", "product": "[N-]=[N+]=C[C]1CCCC1 + [H]", "bond_dissociation_enthalpy_kcal_per_mol": 69.6}
{"substituent": "vinyl", "molecule": "C=CC1CCCC1", "product": "C=C[C]1CCCC1 + [H]", "bond_dissociation_enthalpy_kcal_per_mol": 81.2}
{"substituent": "phenyl", "molecule": "c1ccc(C2CCCC2)cc1", "product": "c1ccc([C]2CCCC2)cc1 + [H]", "bond_dissociation_enthalpy_kcal_per_mol": 83.0}
{"substituent": "ethynyl", "molecule": "C#CC1CCCC1", "product": "C#C[C]1CCCC1 + [H]", "bond_dissociation_enthalpy_kcal_per_mol": 84.5}
{"substituent": "formyl", "molecule": "O=CC1CCCC1", "product": "O=C[C]1CCCC1 + [H]", "bond_dissociation_enthalpy_kcal_per_mol": 85.6}
{"substituent": "acetyl", "molecule": "CC(=O)C1CCCC1", "product": "CC(=O)[C]1CCCC1 + [H]", "bond_dissociation_enthalpy_kcal_per_mol": 86.5}
{"substituent": "azidocarbonyl", "molecule": "[N-]=[N+]=NC(=O)C1CCCC1", "product": "[N-]=[N+]=NC(=O)[C]1CCCC1 + [H]", "bond_dissociation_enthalpy_kcal_per_mol": 87.0}
{"substituent": "cyano", "molecule": "N#CC1CCCC1", "product": "N#C[C]1CCCC1 + [H]", "bond_dissociation_enthalpy_kcal_per_mol": 87.8}
{"substituent": "carboxy", "molecule": "O=C(O)C1CCCC1", "product": "O=C(O)[C]1CCCC1 + [H]", "bond_dissociation_enthalpy_kcal_per_mol": 88.3}
{"substituent": "methoxycarbonyl", "molecule": "COC(=O)C1CCCC1", "product": "COC(=O)[C]1CCCC1 + [H]", "bond_dissociation_enthalpy_kcal_per_mol": 88.6}
{"substituent": "azido", "molecule": "[N-]=[N+]=NC1CCCC1", "product": "[N-]=[N+]=N[C]1CCCC1 + [H]", "bond_dissociation_enthalpy_kcal_per_mol": 88.6}
{"substituent": "peroxycarboxy", "molecule": "O=C(OO)C1CCCC1", "product": "O=C(OO)[C]1CCCC1 + [H]", "bond_dissociation_enthalpy_kcal_per_mol": 88.7}
{"substituent": "carbamoyl", "molecule": "NC(=O)C1CCCC1", "product": "NC(=O)[C]1CCCC1 + [H]", "bond_dissociation_enthalpy_kcal_per_mol": 89.3}
{"substituent": "dimethylamino", "molecule": "CN(C)C1CCCC1", "product": "CN(C)[C]1CCCC1 + [H]", "bond_dissociation_enthalpy_kcal_per_mol": 89.9}
{"substituent": "amino", "molecule": "NC1CCCC1", "product": "N[C]1CCCC1 + [H]", "bond_dissociation_enthalpy_kcal_per_mol": 90.3}
{"substituent": "methylthio", "molecule": "CSC1CCCC1", "product": "CS[C]1CCCC1 + [H]", "bond_dissociation_enthalpy_kcal_per_mol": 90.4}
{"substituent": "mercapto", "molecule": "SC1CCCC1", "product": "S[C]1CCCC1 + [H]", "bond_dissociation_enthalpy_kcal_per_mol": 90.9}
{"substituent": "nitro", "molecule": "O=[N+]([O-])C1CCCC1", "product": "O=[N+]([O-])[C]1CCCC1 + [H]", "bond_dissociation_enthalpy_kcal_per_mol": 91.8}
{"substituent": "acetamido", "molecule": "CC(=O)NC1CCCC1", "product": "CC(=O)N[C]1CCCC1 + [H]", "bond_dissociation_enthalpy_kcal_per_mol": 91.9}
{"substituent": "nitroamino", "molecule": "O=[N+]([O-])NC1CCCC1", "product": "O=[N+]([O-])N[C]1CCCC1 + [H]", "bond_dissociation_enthalpy_kcal_per_mol": 92.7}
{"substituent": "methoxy", "molecule": "COC1CCCC1", "product": "CO[C]1CCCC1 + [H]", "bond_dissociation_enthalpy_kcal_per_mol": 93.3}
{"substituent": "dimethoxyphosphoryl", "molecule": "COP(=O)(OC)C1CCCC1", "product": "COP(=O)(OC)[C]1CCCC1 + [H]", "bond_dissociation_enthalpy_kcal_per_mol": 93.7}
{"substituent": "hydroxy", "molecule": "OC1CCCC1", "product": "O[C]1CCCC1 + [H]", "bond_dissociation_enthalpy_kcal_per_mol": 93.7}
{"substituent": "tert-butyl", "molecule": "CC(C)(C)C1CCCC1", "product": "CC(C)(C)[C]1CCCC1 + [H]", "bond_dissociation_enthalpy_kcal_per_mol": 94.2}
{"substituent": "phosphono", "molecule": "O=P(O)(O)C1CCCC1", "product": "O=P(O)(O)[C]1CCCC1 + [H]", "bond_dissociation_enthalpy_kcal_per_mol": 94.4}
{"substituent": "dimethylphosphoryl", "molecule": "CP(C)(=O)C1CCCC1", "product": "CP(C)(=O)[C]1CCCC1 + [H]", "bond_dissociation_enthalpy_kcal_per_mol": 94.6}
{"substituent": "benzyl", "molecule": "c1ccc(CC2CCCC2)cc1", "product": "c1ccc(C[C]2CCCC2)cc1 + [H]", "bond_dissociation_enthalpy_kcal_per_mol": 94.9}
{"substituent": "isopropyl", "molecule": "CC(C)C1CCCC1", "product": "CC(C)[C]1CCCC1 + [H]", "bond_dissociation_enthalpy_kcal_per_mol": 95.2}
{"substituent": "hydroxymethyl", "molecule": "OCC1CCCC1", "product": "OC[C]1CCCC1 + [H]", "bond_dissociation_enthalpy_kcal_per_mol": 95.2}
{"substituent": "chloro", "molecule": "ClC1CCCC1", "product": "Cl[C]1CCCC1 + [H]", "bond_dissociation_enthalpy_kcal_per_mol": 95.2}
{"substituent": "aminomethyl", "molecule": "NCC1CCCC1", "product": "NC[C]1CCCC1 + [H]", "bond_dissociation_enthalpy_kcal_per_mol": 95.3}
{"substituent": "H", "molecule": "C1CCCC1", "product": "[CH]1CCCC1 + [H]", "bond_dissociation_enthalpy_kcal_per_mol": 96.1}
{"substituent": "bromo", "molecule": "BrC1CCCC1", "product": "Br[C]1CCCC1 + [H]", "bond_dissociation_enthalpy_kcal_per_mol": 96.2}
{"substituent": "methylsulfonyl", "molecule": "CS(=O)(=O)C1CCCC1", "product": "CS(=O)(=O)[C]1CCCC1 + [H]", "bond_dissociation_enthalpy_kcal_per_mol": 96.5}
{"substituent": "trifluoromethyl", "molecule": "FC(F)(F)C1CCCC1", "product": "FC(F)(F)[C]1CCCC1 + [H]", "bond_dissociation_enthalpy_kcal_per_mol": 96.9}
{"substituent": "phosphonooxy", "molecule": "O=P(O)(O)OC1CCCC1", "product": "O=P(O)(O)O[C]1CCCC1 + [H]", "bond_dissociation_enthalpy_kcal_per_mol": 97.5}
{"substituent": "acetoxy", "molecule": "CC(=O)OC1CCCC1", "product": "CC(=O)O[C]1CCCC1 + [H]", "bond_dissociation_enthalpy_kcal_per_mol": 97.7}
{"substituent": "dimethoxyphosphoryloxy", "molecule": "COP(=O)(OC)OC1CCCC1", "product": "COP(=O)(OC)O[C]1CCCC1 + [H]", "bond_dissociation_enthalpy_kcal_per_mol": 97.7}
{"substituent": "fluoro", "molecule": "FC1CCCC1", "product": "F[C]1CCCC1 + [H]", "bond_dissociation_enthalpy_kcal_per_mol": 98.4}
{"substituent": "sulfooxy", "molecule": "O=S(=O)(O)OC1CCCC1", "product": "O=S(=O)(O)O[C]1CCCC1 + [H]", "bond_dissociation_enthalpy_kcal_per_mol": 99.0}

{"substituent": "acetyl", "molecule": "CC(=O)CC(N)c1ccc(C)cc1", "product": "CC(=O)[CH]C(N)c1ccc(C)cc1 + [H]", "bond_dissociation_enthalpy_kcal_per_mol": 94.8}
{"substituent": "silyl", "molecule": "Cc1ccc(C(N)C[SiH3])cc1", "product": "Cc1ccc(C(N)[CH][SiH3])cc1 + [H]", "bond_dissociation_enthalpy_kcal_per_mol": 97.1}
{"substituent": "nitro", "molecule": "Cc1ccc(C(N)C[N+](=O)[O-])cc1", "product": "Cc1ccc(C(N)[CH][N+](=O)[O-])cc1 + [H]", "bond_dissociation_enthalpy_kcal_per_mol": 97.9}
{"substituent": "acetoxy", "molecule": "CC(=O)OCC(N)c1ccc(C)cc1", "product": "CC(=O)O[CH]C(N)c1ccc(C)cc1 + [H]", "bond_dissociation_enthalpy_kcal_per_mol": 100.3}
{"substituent": "methylsulfonyl", "molecule": "Cc1ccc(C(N)CS(C)(=O)=O)cc1", "product": "Cc1ccc(C(N)[CH]S(C)(=O)=O)cc1 + [H]", "bond_dissociation_enthalpy_kcal_per_mol": 100.6}
{"substituent": "H", "molecule": "Cc1ccc(C(C)N)cc1", "product": "[CH2]C(N)c1ccc(C)cc1 + [H]", "bond_dissociation_enthalpy_kcal_per_mol": 102.2}

## Hydrolysis of the C(=O)-O bond with O

{"substituent": "carboxy", "molecule": "COCOC(=O)NCC(=O)O", "product": "COCO + O=C(O)CNC(=O)O", "reaction_enthalpy_kcal_per_mol": -0.3}
{"substituent": "acetyl", "molecule": "COCOC(=O)NCC(C)=O", "product": "CC(=O)CNC(=O)O + COCO", "reaction_enthalpy_kcal_per_mol": -0.2}
{"substituent": "benzyl", "molecule": "COCOC(=O)NCCc1ccccc1", "product": "COCO + O=C(O)NCCc1ccccc1", "reaction_enthalpy_kcal_per_mol": -0.1}
{"substituent": "H", "molecule": "CNC(=O)OCOC", "product": "CNC(=O)O + COCO", "reaction_enthalpy_kcal_per_mol": -0.1}
{"substituent": "aminomethyl", "molecule": "COCOC(=O)NCCN", "product": "COCO + NCCNC(=O)O", "reaction_enthalpy_kcal_per_mol": 0.0}
{"substituent": "hydroxy", "molecule": "COCOC(=O)NCO", "product": "COCO + O=C(O)NCO", "reaction_enthalpy_kcal_per_mol": 0.1}
{"substituent": "hydroxymethyl", "molecule": "COCOC(=O)NCCO", "product": "COCO + O=C(O)NCCO", "reaction_enthalpy_kcal_per_mol": 0.1}
{"substituent": "fluoro", "molecule": "COCOC(=O)NCF", "product": "COCO + O=C(O)NCF", "reaction_enthalpy_kcal_per_mol": 0.2}
{"substituent": "bromo", "molecule": "COCOC(=O)NCBr", "product": "COCO + O=C(O)NCBr", "reaction_enthalpy_kcal_per_mol": 0.5}
{"substituent": "amino", "molecule": "COCOC(=O)NCN", "product": "COCO + NCNC(=O)O", "reaction_enthalpy_kcal_per_mol": 0.8}
{"substituent": "isopropyl", "molecule": "COCOC(=O)NCC(C)C", "product": "CC(C)CNC(=O)O + COCO", "reaction_enthalpy_kcal_per_mol": 0.8}
{"substituent": "dimethylamino", "molecule": "COCOC(=O)NCN(C)C", "product": "CN(C)CNC(=O)O + COCO", "reaction_enthalpy_kcal_per_mol": 0.9}
{"substituent": "formyl", "molecule": "COCOC(=O)NCC=O", "product": "COCO + O=CCNC(=O)O", "reaction_enthalpy_kcal_per_mol": 0.9}
{"substituent": "methylthio", "molecule": "COCOC(=O)NCSC", "product": "COCO + CSCNC(=O)O", "reaction_enthalpy_kcal_per_mol": 0.9}
{"substituent": "acetamido", "molecule": "COCOC(=O)NCNC(C)=O", "product": "CC(=O)NCNC(=O)O + COCO", "reaction_enthalpy_kcal_per_mol": 1.1}
{"substituent": "cyclopropyl", "molecule": "COCOC(=O)NCC1CC1", "product": "COCO + O=C(O)NCC1CC1", "reaction_enthalpy_kcal_per_mol": 1.1}
{"substituent": "ethyl", "molecule": "CCCNC(=O)OCOC", "product": "CCCNC(=O)O + COCO", "reaction_enthalpy_kcal_per_mol": 1.1}
{"substituent": "methyl", "molecule": "CCNC(=O)OCOC", "product": "CCNC(=O)O + COCO", "reaction_enthalpy_kcal_per_mol": 1.2}
{"substituent": "ethynyl", "molecule": "C#CCNC(=O)OCOC", "product": "C#CCNC(=O)O + COCO", "reaction_enthalpy_kcal_per_mol": 1.2}
{"substituent": "tert-butyl", "molecule": "COCOC(=O)NCC(C)(C)C", "product": "CC(C)(C)CNC(=O)O + COCO", "reaction_enthalpy_kcal_per_mol": 1.2}
{"substituent": "carbamoyl", "molecule": "COCOC(=O)NCC(N)=O", "product": "COCO + NC(=O)CNC(=O)O", "reaction_enthalpy_kcal_per_mol": 1.3}
{"substituent": "methoxy", "molecule": "COCNC(=O)OCOC", "product": "COCNC(=O)O + COCO", "reaction_enthalpy_kcal_per_mol": 1.3}
{"substituent": "methylsulfonyl", "molecule": "COCOC(=O)NCS(C)(=O)=O", "product": "COCO + CS(=O)(=O)CNC(=O)O", "reaction_enthalpy_kcal_per_mol": 1.3}
{"substituent": "cyano", "molecule": "COCOC(=O)NCC#N", "product": "COCO + N#CCNC(=O)O", "reaction_enthalpy_kcal_per_mol": 1.4}
{"substituent": "mercapto", "molecule": "COCOC(=O)NCS", "product": "COCO + O=C(O)NCS", "reaction_enthalpy_kcal_per_mol": 1.4}
{"substituent": "vinyl", "molecule": "C=CCNC(=O)OCOC", "product": "C=CCNC(=O)O + COCO", "reaction_enthalpy_kcal_per_mol": 1.4}
{"substituent": "phenyl", "molecule": "COCOC(=O)NCc1ccccc1", "product": "COCO + O=C(O)NCc1ccccc1", "reaction_enthalpy_kcal_per_mol": 1.5}
{"substituent": "trifluoromethyl", "molecule": "COCOC(=O)NCC(F)(F)F", "product": "COCO + O=C(O)NCC(F)(F)F", "reaction_enthalpy_kcal_per_mol": 1.5}
{"substituent": "nitro", "molecule": "COCOC(=O)NC[N+](=O)[O-]", "product": "COCO + O=C(O)NC[N+](=O)[O-]", "reaction_enthalpy_kcal_per_mol": 1.5}
{"substituent": "chloro", "molecule": "COCOC(=O)NCCl", "product": "COCO + O=C(O)NCCl", "reaction_enthalpy_kcal_per_mol": 1.6}